**Heats of reaction, calculated (isolated molecules, 298.15 K, ±2 kJ/mol)**

reaction: type | ΔH (kJ/mol) | Gibbs energy of reaction (kJ/mol)
CC(C)(C)CC(N)C#N + O (water) = CC(C)(C)CC(N)C(N)=O: addition of water to the C≡N bond | -83 | -35
CC(C)(C)CC(N)C#N + ClCl (chlorine) = CC(C)(CCl)CC(N)C#N + Cl (hydrogen chloride): chlorination of a saturated carbon | -125 | -121
CC(C)(C)CC(N)C#N + C (methane) = CC(C)(C)C (neopentane) + CC(N)C#N: exchange of groups with methane | 2 | -2
CC(C)(C)CC(N)C#N + C (methane) = CC#N (acetonitrile) + CC(C)(C)CCN: exchange of groups with methane | 10 | 3
CC(C)C(C)(N)C#N + O (water) = CC(C)C(C)(N)C(N)=O: addition of water to the C≡N bond | -81 | -32
CC(C)C(C)(N)C#N + C (methane) = CC(C)C (isobutane) + CC(N)C#N: exchange of groups with methane | 24 | 16
CC(C)C(C)(N)C#N + C (methane) = CC#N (acetonitrile) + CC(C)C(C)N: exchange of groups with methane | 17 | 11
CC(C)C(C)(N)C#N + ClCl (chlorine) = CC(CCl)C(C)(N)C#N + Cl (hydrogen chloride): chlorination of a saturated carbon | -112 | -111
CC(C)CC(C)(N)C#N + ClCl (chlorine) = CC(C)(Cl)CC(C)(N)C#N + Cl (hydrogen chloride): chlorination of a saturated carbon | -130 | -124
CC(C)CC(C)(N)C#N + C (methane) = CC (ethane) + CC(C)CC(N)C#N: exchange of groups with methane | 21 | 14
CC(C)CC(C)(N)C#N + O (water) = CC(C)CC(C)(N)C(N)=O: addition of water to the C≡N bond | -86 | -37
CC(C)CC(C)(N)C#N + ClCl (chlorine) = CC(C)CC(N)(C#N)CCl + Cl (hydrogen chloride): chlorination of a saturated carbon | -113 | -111
CC(N)(Br)C#N + N (ammonia) = CC(N)(N)C#N + Br (hydrogen bromide): exchange of bromine for amino | 4 | 7
CC(N)(Br)C#N + C (methane) = CC#N (acetonitrile) + CC(N)Br: exchange of groups with methane | -17 | -23
CC(N)(Br)C#N + C (methane) = C#N (hydrogen cyanide) + CC(C)(N)Br: exchange of groups with methane | -1 | -1
CC(N)(Br)C#N + Cl (hydrogen chloride) = CC(N)(Cl)C#N + Br (hydrogen bromide): exchange of bromine for chlorine | 8 | 9
CC(N)(C#N)B(O)O + O (water) = CC(N)(B(O)O)C(N)=O: addition of water to the C≡N bond | -108 | -57
CC(N)(C#N)B(O)O + ClCl (chlorine) = N#CC(N)(CCl)B(O)O + Cl (hydrogen chloride): chlorination of a saturated carbon | -115 | -113
CC(N)(C#N)B(O)O + C (methane) = CC#N (acetonitrile) + CC(N)B(O)O: exchange of groups with methane | 6 | 1
CC(N)(C#N)C#N + ClCl (chlorine) = N#CC(N)(C#N)CCl + Cl (hydrogen chloride): chlorination of a saturated carbon | -105 | -102
CC(N)(C#N)C#N + O (water) = CC(N)(C#N)C(N)=O: addition of water to the C≡N bond | -105 | -57
CC(N)(C#N)C#N + C (methane) = CC (ethane) + N#CC(N)C#N: exchange of groups with methane | 30 | 25
CC(N)(C#N)C#N + C (methane) = C#N (hydrogen cyanide) + CC(C)(N)C#N: exchange of groups with methane | -7 | -7